Reaction enthalpies from bond strengths, computed (isolated molecules, 298.15 K, bond dissociation enthalpies in kJ/mol, ±3 kJ/mol)

NCCC(=O)c1cccc(Cc2ccccc2)c1 + methane, C → ethylbenzene, CCc1ccccc1 + NCCC(=O)c1ccccc1
Broken: C-C in NCCC(=O)c1cccc(Cc2ccccc2)c1 381.2, C-H in methane, C 438.0
Formed: C-C in ethylbenzene, CCc1ccccc1 324.2, C-H in NCCC(=O)c1ccccc1 471.5
ΔH = 819.2 - 795.7 = 23.5 kJ/mol